Relaxed molecules, calculated positions (Å). Atoms in the order of the SMILES, hydrogens last

Cc1ccc(C2=NCCO2)cc1

Double bond: C6=N7
Aromatic bonds: C2:C3, C2:C12, C3:C4, C4:C5, C5:C11, C11:C12

Angles: C1–C2–C3 121°, C1–C2–C12 121°, C3–C2–C12 118°, C2–C3–C4 121°, C3–C4–C5 120°, C4–C5–C6 119°, C4–C5–C11 120°, C6–C5–C11 121°, C5–C6–N7 126°, C5–C6–O10 116°, N7–C6–O10 118°, C6–N7–C8 107°, N7–C8–C9 104°, C8–C9–O10 104°, C6–O10–C9 106°, C5–C11–C12 120°, C2–C12–C11 121°

23
Cc1ccc(C2=NCCO2)cc1
C -0.48 -3.80 -1.60
C -0.30 -2.44 -1.00
C 0.63 -2.22 0.02
C 0.82 -0.95 0.55
C 0.06 0.12 0.08
C 0.27 1.45 0.67
N 1.10 1.74 1.58
C 0.99 3.19 1.80
C -0.23 3.61 0.97
O -0.51 2.45 0.16
C -0.87 -0.08 -0.93
C -1.05 -1.35 -1.46
H -0.29 -4.58 -0.86
H 0.21 -3.96 -2.42
H -1.49 -3.94 -1.98
H 1.21 -3.05 0.39
H 1.54 -0.78 1.34
H 1.91 3.67 1.46
H 0.88 3.41 2.86
H -0.06 4.45 0.31
H -1.11 3.80 1.59
H -1.45 0.75 -1.29
H -1.78 -1.50 -2.25

CC(=O)NCC(=O)OC(=O)CCF

Double bonds: C2=O3, C6=O7, C9=O10

Angles: C1–C2–O3 124°, C1–C2–N4 116°, O3–C2–N4 120°, C2–N4–C5 120°, N4–C5–C6 116°, C5–C6–O7 125°, C5–C6–O8 117°, O7–C6–O8 118°, C6–O8–C9 119°, O8–C9–O10 124°, O8–C9–C11 110°, O10–C9–C11 125°, C9–C11–C12 112°, C11–C12–F13 109°

23
CC(=O)NCC(=O)OC(=O)CCF
C 2.25 -1.51 0.49
C 0.86 -1.66 -0.05
O 0.61 -2.01 -1.19
N -0.16 -1.42 0.83
C -1.51 -1.64 0.42
C -2.02 -0.76 -0.70
O -2.89 -1.06 -1.45
O -1.39 0.48 -0.87
C -1.22 1.29 0.20
O -1.68 1.08 1.29
C -0.42 2.51 -0.19
C 0.91 2.14 -0.81
F 1.67 1.45 0.13
H 2.29 -0.87 1.37
H 2.62 -2.50 0.76
H 2.89 -1.10 -0.28
H 0.03 -0.99 1.71
H -1.64 -2.66 0.05
H -2.17 -1.49 1.27
H -1.00 3.07 -0.92
H -0.27 3.11 0.70
H 0.79 1.49 -1.67
H 1.47 3.03 -1.08

O=C(Cc1ccco1)[C@H](O)[SiH3]

Double bond: O1=C2
Aromatic bonds: C4:C5, C4:O8, C5:C6, C6:C7, C7:O8

Angles: O1–C2–C3 121°, O1–C2–C9 119°, C3–C2–C9 119°, C2–C3–C4 113°, C3–C4–C5 134°, C3–C4–O8 115°, C5–C4–O8 110°, C4–C5–C6 107°, C5–C6–C7 106°, C6–C7–O8 111°, C4–O8–C7 107°, C2–C9–O10 111°, C2–C9–Si11 113°, O10–C9–Si11 106°

C9 [C@H]: H17, O10, Si11 anticlockwise seen from C2

21
O=C(Cc1ccco1)[C@H](O)[SiH3]
O -1.25 1.21 2.32
C -0.68 0.62 1.42
C 0.70 1.05 0.94
C 0.87 0.94 -0.53
C 1.65 0.19 -1.34
C 1.30 0.53 -2.68
C 0.32 1.46 -2.58
O 0.04 1.73 -1.28
C -1.33 -0.58 0.80
O -2.65 -0.74 1.28
Si -0.42 -2.20 1.21
H 1.44 0.41 1.42
H 0.86 2.07 1.29
H 2.39 -0.52 -1.01
H 1.71 0.14 -3.59
H -0.26 2.01 -3.30
H -1.34 -0.44 -0.29
H -2.76 -0.05 1.95
H -0.42 -2.35 2.68
H -1.15 -3.30 0.57
H 0.98 -2.17 0.72

C#CCC=C=CC[N+](=O)[O-]

Double bonds: C4=C5, C5=C6, N8=O9
Triple bond: C1#C2

Angles: C1–C2–C3 178°, C2–C3–C4 112°, C3–C4–C5 123°, C4–C5–C6 179°, C5–C6–C7 122°, C6–C7–N8 109°, C7–N8–O9 117°, C7–N8–O10 117°, O9–N8–O10 126°

17
C#CCC=C=CC[N+](=O)[O-]
C -3.41 1.88 0.63
C -2.85 0.94 0.12
C -2.17 -0.22 -0.46
C -1.22 -0.86 0.53
C 0.05 -1.02 0.29
C 1.33 -1.16 0.05
C 2.32 -0.10 0.41
N 2.95 0.44 -0.84
O 2.62 1.56 -1.19
O 3.72 -0.30 -1.43
H -3.90 2.72 1.06
H -1.62 0.09 -1.35
H -2.91 -0.95 -0.77
H -1.63 -1.19 1.47
H 1.71 -2.05 -0.44
H 3.15 -0.51 0.99
H 1.86 0.73 0.92

N#Cc1ccc(/C=C\C(=O)CF)cc1

Double bonds: C7=C8, C9=O10
Triple bond: N1#C2
Aromatic bonds: C3:C4, C3:C14, C4:C5, C5:C6, C6:C13, C13:C14

Angles: N1–C2–C3 179°, C2–C3–C4 120°, C2–C3–C14 120°, C4–C3–C14 120°, C3–C4–C5 119°, C4–C5–C6 122°, C5–C6–C7 115°, C5–C6–C13 118°, C7–C6–C13 126°, C6–C7–C8 136°, C7–C8–C9 131°, C8–C9–O10 127°, C8–C9–C11 118°, O10–C9–C11 116°, C9–C11–F12 114°, C6–C13–C14 121°, C3–C14–C13 120°

C7=C8 Z: C6 and C9 on the same side

22
N#Cc1ccc(/C=C\C(=O)CF)cc1
N 4.69 0.36 3.29
C 3.83 0.35 2.52
C 2.76 0.35 1.57
C 2.85 1.14 0.42
C 1.81 1.13 -0.49
C 0.66 0.34 -0.29
C -0.36 0.44 -1.34
C -1.62 0.00 -1.50
C -2.50 -0.78 -0.61
O -2.18 -1.33 0.43
C -3.95 -0.94 -1.02
F -4.26 -0.31 -2.21
C 0.59 -0.45 0.86
C 1.63 -0.45 1.78
H 3.72 1.75 0.26
H 1.88 1.74 -1.38
H 0.00 1.02 -2.19
H -2.11 0.29 -2.42
H -4.57 -0.51 -0.23
H -4.17 -2.00 -1.12
H -0.27 -1.07 1.03
H 1.57 -1.06 2.66

C[S@](=O)[C@H]1C=C1Cc1ccccc1

Double bonds: S2=O3, C5=C6
Aromatic bonds: C8:C9, C8:C13, C9:C10, C10:C11, C11:C12, C12:C13

Angles: C1–S2–O3 107°, C1–S2–C4 97°, O3–S2–C4 105°, S2–C4–C5 119°, S2–C4–C6 114°, C5–C4–C6 51°, C4–C5–C6 64°, C4–C6–C5 64°, C4–C6–C7 144°, C5–C6–C7 151°, C6–C7–C8 112°, C7–C8–C9 121°, C7–C8–C13 120°, C9–C8–C13 119°, C8–C9–C10 120°, C9–C10–C11 121°, C10–C11–C12 119°, C11–C12–C13 120°, C8–C13–C12 121°

25
C[S@](=O)[C@H]1C=C1Cc1ccccc1
C -1.29 4.01 0.68
S 0.20 3.11 1.09
O 0.74 2.58 -0.19
C -0.61 1.69 1.89
C -1.41 0.75 1.04
C -0.20 0.37 1.32
C 0.93 -0.56 1.15
C 0.77 -1.43 -0.07
C 0.68 -2.82 0.04
C 0.54 -3.60 -1.10
C 0.48 -3.01 -2.36
C 0.56 -1.62 -2.47
C 0.71 -0.84 -1.33
H -1.01 4.91 0.15
H -1.91 3.37 0.04
H -1.82 4.26 1.60
H -0.79 1.85 2.95
H -2.33 0.61 0.52
H 1.04 -1.17 2.05
H 1.84 0.04 1.07
H 0.73 -3.29 1.01
H 0.47 -4.68 -1.01
H 0.37 -3.61 -3.24
H 0.52 -1.15 -3.44
H 0.77 0.24 -1.40

CC(=O)COC(=N)CCCl

Double bonds: C2=O3, C6=N7

Angles: C1–C2–O3 124°, C1–C2–C4 115°, O3–C2–C4 121°, C2–C4–O5 112°, C4–O5–C6 114°, O5–C6–N7 121°, O5–C6–C8 110°, N7–C6–C8 128°, C6–C8–C9 110°, C8–C9–Cl10 111°

20
CC(=O)COC(=N)CCCl
C 0.73 -2.70 -1.63
C 0.48 -1.66 -0.57
O -0.40 -1.74 0.25
C 1.43 -0.47 -0.59
O 1.01 0.55 0.28
C -0.10 1.21 -0.13
N -0.57 1.05 -1.29
C -0.64 2.06 0.99
C -1.24 1.17 2.06
Cl -1.85 2.15 3.42
H 0.16 -3.59 -1.41
H 1.80 -2.93 -1.69
H 0.43 -2.29 -2.59
H 2.41 -0.80 -0.22
H 1.54 -0.11 -1.61
H -1.40 1.62 -1.43
H -1.39 2.75 0.61
H 0.17 2.65 1.42
H -2.08 0.60 1.68
H -0.50 0.48 2.46

Cc1ccc(/C=N/CCN)cc1

Double bond: C6=N7
Aromatic bonds: C2:C3, C2:C12, C3:C4, C4:C5, C5:C11, C11:C12

Angles: C1–C2–C3 121°, C1–C2–C12 121°, C3–C2–C12 118°, C2–C3–C4 121°, C3–C4–C5 121°, C4–C5–C6 119°, C4–C5–C11 119°, C6–C5–C11 122°, C5–C6–N7 123°, C6–N7–C8 117°, N7–C8–C9 109°, C8–C9–N10 110°, C5–C11–C12 120°, C2–C12–C11 121°

C6=N7 E: C5 and C8 on opposite sides

26
Cc1ccc(/C=N/CCN)cc1
C 1.15 -3.82 -2.43
C 0.73 -2.51 -1.83
C -0.53 -1.98 -2.09
C -0.93 -0.78 -1.51
C -0.07 -0.08 -0.66
C -0.52 1.18 -0.07
N 0.20 1.86 0.73
C -0.38 3.08 1.27
C -0.49 2.96 2.78
N -1.42 1.89 3.12
C 1.19 -0.61 -0.40
C 1.58 -1.80 -0.98
H 0.82 -3.90 -3.47
H 0.71 -4.66 -1.88
H 2.23 -3.94 -2.41
H -1.21 -2.51 -2.75
H -1.91 -0.38 -1.72
H -1.53 1.52 -0.36
H 0.28 3.91 1.02
H -1.37 3.28 0.85
H 0.52 2.82 3.19
H -0.89 3.90 3.17
H -1.56 1.85 4.12
H -1.02 1.00 2.85
H 1.86 -0.06 0.25
H 2.57 -2.20 -0.77